Calculated conformers (gas phase, atoms numbered as in the SMILES, hydrogens last, ±0.4 kJ/mol)

Nc1ccc(Br)cc1O:

| conformer | shape | ΔE (kJ/mol) |
| --- | --- | --- |
| 1 | H10-N1-C2-C3 -30°; C7-C8-O9-H15 0° | 0.0 |
| 2 | H10-N1-C2-C3 -147°; C7-C8-O9-H15 -163° | 19.1 |

O=C(OCO)OCC1CCC1:

| conformer | shape | ΔE (kJ/mol) |
| --- | --- | --- |
| 1 | O1-C2-O3-C4 -2°; C2-O3-C4-O5 67°; O3-C4-O5-H14 -73°; O1-C2-O6-C7 -1°; C2-O6-C7-C8 -178°; hydrogen bond O5-H···O1 2.20 Å | 0.0 |
| 2 | O1-C2-O3-C4 2°; C2-O3-C4-O5 -68°; O3-C4-O5-H14 73°; O1-C2-O6-C7 -2°; C2-O6-C7-C8 -96°; hydrogen bond O5-H···O1 2.20 Å | 0.8 |
| 3 | O1-C2-O3-C4 2°; C2-O3-C4-O5 -67°; O3-C4-O5-H14 73°; O1-C2-O6-C7 3°; C2-O6-C7-C8 83°; hydrogen bond O5-H···O1 2.19 Å | 1.5 |
| 4 | O1-C2-O3-C4 -1°; C2-O3-C4-O5 68°; O3-C4-O5-H14 -74°; O1-C2-O6-C7 2°; C2-O6-C7-C8 107°; hydrogen bond O5-H···O1 2.21 Å | 4.5 |
| 5 | O1-C2-O3-C4 1°; C2-O3-C4-O5 -68°; O3-C4-O5-H14 73°; O1-C2-O6-C7 179°; C2-O6-C7-C8 -180°; hydrogen bond O5-H···O1 2.20 Å | 10.2 |

O=C(B(O)O)c1cc2ccc(B(O)O)cc2cc1O:

| conformer | shape | ΔE (kJ/mol) |
| --- | --- | --- |
| 1 | O1-C2-B3-O4 -177°; C2-B3-O4-H20 180°; C2-B3-O5-H21 0°; O1-C2-C6-C7 20°; C10-C11-B12-O13 -178°; hydrogen bond O5-H···O1 2.11 Å; hydrogen bond O19-H···O4 1.74 Å | 0.0 |
| 2 | O1-C2-B3-O4 -75°; C2-B3-O4-H20 175°; C2-B3-O5-H21 -174°; O1-C2-C6-C7 -180°; C10-C11-B12-O13 -179°; hydrogen bond O19-H···O1 1.74 Å | 10.5 |
| 3 | O1-C2-B3-O4 -21°; C2-B3-O4-H20 2°; C2-B3-O5-H21 -174°; O1-C2-C6-C7 -39°; C10-C11-B12-O13 -179° | 10.5 |
| 4 | O1-C2-B3-O4 -114°; C2-B3-O4-H20 174°; C2-B3-O5-H21 -176°; O1-C2-C6-C7 178°; C10-C11-B12-O13 -30°; hydrogen bond O19-H···O1 1.73 Å | 13.2 |
| 5 | O1-C2-B3-O4 -152°; C2-B3-O4-H20 174°; C2-B3-O5-H21 -3°; O1-C2-C6-C7 40°; C10-C11-B12-O13 1° | 18.7 |

C[C@@H](c1ccc2ccncc2c1)[C@@H]1CS[C@@H](C#N)C[C@@H]1NN:

| conformer | shape | ΔE (kJ/mol) |
| --- | --- | --- |
| 1 | C1-C2-C3-C4 56°; C1-C2-C13-C14 -63°; C19-C20-N21-N22 72°; C20-N21-N22-H41 -155°; C2 on C13 equatorial; C17 on C16 equatorial; N21 on C20 axial | 0.0 |
| 2 | C1-C2-C3-C4 -161°; C1-C2-C13-C14 39°; C19-C20-N21-N22 67°; C20-N21-N22-H41 -159°; C2 on C13 equatorial; C17 on C16 equatorial; N21 on C20 axial | 5.9 |
| 3 | C1-C2-C3-C4 65°; C1-C2-C13-C14 -180°; C19-C20-N21-N22 60°; C20-N21-N22-H41 -157° | 11.5 |
| 4 | C1-C2-C3-C4 64°; C1-C2-C13-C14 -174°; C19-C20-N21-N22 -58°; C20-N21-N22-H41 -151° | 13.3 |